## Conformers (computed, gas phase, atoms numbered as in the SMILES, hydrogens last, from a machine-learned potential, ±0.4 kJ/mol)

### OC/C=C/OCBr

conformer	shape	energy above the lowest (kJ/mol)
1	H8-O1-C2-C3 51°; O1-C2-C3-C4 -117°; C3-C4-O5-C6 3°; C4-O5-C6-Br7 -77°	0.00
2	H8-O1-C2-C3 -52°; O1-C2-C3-C4 116°; C3-C4-O5-C6 167°; C4-O5-C6-Br7 -73°	3.36
3	H8-O1-C2-C3 169°; O1-C2-C3-C4 116°; C3-C4-O5-C6 6°; C4-O5-C6-Br7 -78°	4.59
4	H8-O1-C2-C3 -67°; O1-C2-C3-C4 -9°; C3-C4-O5-C6 5°; C4-O5-C6-Br7 -77°	4.76
5	H8-O1-C2-C3 -67°; O1-C2-C3-C4 -10°; C3-C4-O5-C6 159°; C4-O5-C6-Br7 -74°	8.61

### OC/C=C\OCBr

conformer	shape	energy above the lowest (kJ/mol)
1	H8-O1-C2-C3 -58°; O1-C2-C3-C4 123°; C3-C4-O5-C6 179°; C4-O5-C6-Br7 -74°	0.00
2	H8-O1-C2-C3 -62°; O1-C2-C3-C4 68°; C3-C4-O5-C6 165°; C4-O5-C6-Br7 -73°	1.87
3	H8-O1-C2-C3 -178°; O1-C2-C3-C4 -141°; C3-C4-O5-C6 164°; C4-O5-C6-Br7 -74°	3.65
4	H8-O1-C2-C3 174°; O1-C2-C3-C4 135°; C3-C4-O5-C6 -168°; C4-O5-C6-Br7 -73°	3.70
5	H8-O1-C2-C3 -67°; O1-C2-C3-C4 113°; C3-C4-O5-C6 -3°; C4-O5-C6-Br7 -73°	11.92